Distorted molecules, calculated positions (Å), relaxed positions (Å), forces (eV/Å, ±0.009) and work on the way back, half of force times distance (eV). Atoms in the order of the SMILES, hydrogens last

# C=CC[C@H]1N[C@@H]1Oc1ccccc1

26
positions, relaxed positions, forces, work
C 1.048 -3.453 3.400 1.024 -3.415 3.407 -0.263 1.381 -0.507 0.028
C 1.356 -3.210 2.080 1.361 -3.295 2.125 -0.676 -5.322 4.486 0.325
C 1.827 -2.056 1.476 1.785 -2.012 1.480 -1.682 4.343 0.240 0.131
C 0.764 -1.617 0.509 0.798 -1.566 0.433 -0.536 1.977 -2.036 0.119
N -0.430 -0.772 0.850 -0.374 -0.808 0.931 5.472 1.022 3.886 0.292
C 0.646 -0.181 0.045 0.616 -0.157 0.081 -1.147 -1.598 0.479 0.007
O 0.291 0.109 -1.270 0.302 0.106 -1.247 0.056 -0.019 0.556 0.007
C -0.573 1.182 -1.399 -0.419 1.251 -1.476 1.210 -0.104 -2.394 0.182
C -0.748 1.597 -2.741 -0.549 1.631 -2.809 4.437 -3.718 -0.985 0.412
C -1.337 2.775 -2.993 -1.271 2.770 -3.130 3.648 -5.910 -11.290 0.909
C -1.866 3.438 -2.120 -1.865 3.535 -2.129 -6.402 9.337 5.584 0.425
C -1.715 3.177 -0.823 -1.731 3.145 -0.804 -0.724 -2.075 4.784 0.084
C -1.091 1.980 -0.416 -1.011 2.001 -0.464 0.336 0.095 1.007 -0.010
H 0.702 -4.365 3.898 0.710 -4.362 3.821 0.254 -0.143 -1.111 0.044
H 0.975 -2.650 4.140 1.050 -2.562 4.073 0.399 0.208 -0.471 0.040
H 1.360 -4.131 1.516 1.315 -4.168 1.481 -0.103 -0.026 -0.586 0.013
H 1.944 -1.240 2.186 1.872 -1.230 2.235 -0.166 0.080 0.463 0.018
H 2.762 -2.075 1.028 2.763 -2.136 1.008 1.628 -0.675 -1.298 0.034
H 0.575 -2.309 -0.275 0.612 -2.259 -0.379 -0.171 -0.581 -0.589 0.013
H -1.198 -0.987 0.369 -1.190 -1.030 0.371 -3.483 -1.196 -2.757 0.009
H 1.294 0.508 0.570 1.191 0.628 0.561 -0.245 0.521 -0.191 0.045
H -0.027 1.052 -3.631 -0.078 1.028 -3.571 -2.482 1.335 2.741 0.130
H -1.408 2.917 -4.111 -1.368 3.063 -4.166 -0.155 0.704 1.409 0.010
H -2.492 4.319 -2.387 -2.426 4.423 -2.382 0.622 -0.549 0.228 -0.007
H -2.257 3.639 0.030 -2.190 3.729 -0.019 0.483 0.413 -1.126 0.062
H -0.945 1.673 0.632 -0.929 1.696 0.569 -0.311 0.500 -0.524 0.020

Sum of the work: 3.339 eV. Energy above the relaxed shape: 3.186 eV

# COC(=O)[C@H]1C[C@@H]1/C=C/CCl

22
positions, relaxed positions, forces, work
C -2.051 2.043 3.172 -2.053 2.033 3.159 -0.639 -2.361 -0.620 0.016
O -1.342 0.978 2.430 -1.328 1.008 2.470 -0.043 0.844 1.626 0.045
C -1.446 1.048 1.119 -1.462 1.039 1.134 -1.269 0.136 -1.127 0.001
O -2.151 1.862 0.538 -2.127 1.858 0.548 0.807 -0.454 0.322 0.012
C -0.701 -0.061 0.470 -0.689 -0.041 0.488 -0.106 1.316 -0.421 0.009
C -1.206 -0.546 -0.864 -1.223 -0.590 -0.814 0.928 -2.074 0.640 0.054
C 0.005 0.310 -0.852 -0.028 0.293 -0.842 -1.896 1.413 0.186 0.020
C 1.325 -0.181 -1.082 1.332 -0.226 -1.100 1.416 -3.067 -1.442 0.087
C 1.624 -1.394 -1.651 1.616 -1.391 -1.682 -2.132 0.646 -0.171 0.012
C 2.990 -1.897 -1.878 3.007 -1.876 -1.874 0.664 1.038 0.520 0.018
Cl 3.361 -2.087 -3.602 3.374 -2.076 -3.621 -0.010 -0.021 -0.460 0.004
H -3.112 1.942 2.969 -3.119 1.927 2.979 -0.072 -0.069 0.063 0.001
H -1.753 2.970 2.823 -1.731 3.015 2.822 0.791 1.763 -0.557 0.049
H -1.850 1.887 4.214 -1.825 1.893 4.209 0.278 -0.134 0.270 0.002
H -0.198 -0.688 1.163 -0.162 -0.714 1.146 0.380 -0.627 0.131 0.014
H -1.105 -1.646 -1.021 -1.093 -1.648 -0.975 -0.006 1.122 0.047 0.000
H -2.135 -0.148 -1.143 -2.154 -0.166 -1.157 -0.875 0.617 -0.538 0.007
H -0.202 1.355 -1.168 -0.211 1.311 -1.158 0.269 -0.769 0.388 0.018
H 2.159 0.400 -0.789 2.152 0.408 -0.775 0.634 0.764 0.389 0.004
H 0.781 -2.032 -2.060 0.824 -2.033 -2.049 1.099 0.791 0.620 0.027
H 3.719 -1.178 -1.473 3.734 -1.173 -1.476 -0.196 -0.340 -0.159 -0.002
H 3.173 -2.856 -1.440 3.166 -2.854 -1.430 -0.023 -0.534 0.292 0.001

Sum of the work: 0.397 eV. Energy above the relaxed shape: 0.398 eV

# FC(F)(F)OC1=CCC[C@H]1c1ccncc1

26
positions, relaxed positions, forces, work
F 1.094 -3.382 0.264 1.145 -3.350 0.275 0.617 0.263 0.427 0.022
C 0.455 -3.055 -0.836 0.473 -3.055 -0.837 0.337 0.927 -1.213 0.004
F 1.223 -3.338 -1.895 1.227 -3.364 -1.875 -0.368 -0.167 0.595 0.007
F -0.624 -3.805 -0.855 -0.612 -3.827 -0.863 -0.629 -0.337 -0.423 0.002
O 0.169 -1.715 -0.960 0.178 -1.743 -0.927 -0.197 -0.852 1.134 0.030
C -0.619 -1.172 0.067 -0.598 -1.168 0.059 1.818 1.814 -3.574 0.037
C -1.163 -1.698 1.094 -1.177 -1.709 1.129 -1.661 -2.616 3.399 0.085
C -2.008 -0.677 1.806 -2.003 -0.671 1.839 -0.207 0.402 0.215 0.004
C -1.539 0.679 1.210 -1.515 0.656 1.227 1.081 -1.275 0.183 0.029
C -0.908 0.301 -0.149 -0.892 0.291 -0.140 0.880 0.063 0.416 0.009
C 0.342 1.129 -0.494 0.312 1.123 -0.488 -2.687 -0.625 -0.177 0.042
C 1.487 0.969 0.215 1.508 0.989 0.215 2.053 0.577 0.623 0.027
C 2.560 1.814 -0.095 2.582 1.803 -0.115 -0.377 -0.270 -0.529 0.003
N 2.516 2.723 -1.086 2.548 2.728 -1.080 1.002 -0.244 0.500 0.017
C 1.407 2.833 -1.791 1.401 2.846 -1.753 -1.406 -0.846 1.347 0.024
C 0.245 2.092 -1.482 0.272 2.074 -1.500 2.235 0.140 0.059 0.028
H -1.133 -2.762 1.454 -1.134 -2.746 1.421 0.076 1.294 -0.638 0.021
H -1.886 -0.707 2.887 -1.868 -0.694 2.920 0.077 -0.002 0.033 0.001
H -3.075 -0.859 1.622 -3.065 -0.838 1.647 0.151 0.013 -0.101 0.000
H -0.728 1.074 1.828 -0.731 1.076 1.856 -0.194 0.009 0.053 0.001
H -2.305 1.403 1.147 -2.301 1.401 1.132 -0.798 0.762 -0.152 -0.001
H -1.610 0.416 -0.954 -1.628 0.396 -0.944 -0.431 -0.013 -0.477 0.002
H 1.617 0.251 1.020 1.606 0.257 1.005 -0.244 -0.025 -0.187 0.003
H 3.505 1.700 0.421 3.518 1.712 0.420 -0.036 0.190 0.037 0.001
H 1.380 3.585 -2.528 1.385 3.592 -2.536 0.067 0.682 -0.902 0.006
H -0.627 2.222 -2.045 -0.625 2.218 -2.087 -1.158 0.137 -0.647 0.012

Sum of the work: 0.415 eV. Energy above the relaxed shape: 0.406 eV